Bond dissociation enthalpy by substituent (calculated, isolated molecules, 298.15 K, from a machine-learned potential, ±1.9 kJ/mol)

substituent: molecule, product, bond dissociation enthalpy (kJ/mol)
phenyl: CSCCC(C)c1ccccc1, [CH2]CSC + C[CH]c1ccccc1, 319.4
ethynyl: C#CC(C)CCSC, C#C[CH]C + [CH2]CSC, 322.8
dimethylamino: CSCCC(C)N(C)C, [CH2]CSC + C[CH]N(C)C, 332.9
methylthio: CSCCC(C)SC, [CH2]CSC + C[CH]SC, 341.0
carboxy: CSCCC(C)C(=O)O, [CH2]CSC + C[CH]C(=O)O, 342.0
amino: CSCCC(C)N, [CH2]CSC + C[CH]N, 343.1
methoxycarbonyl: COC(=O)C(C)CCSC, C[CH]C(=O)OC + [CH2]CSC, 345.0
carbamoyl: CSCCC(C)C(N)=O, [CH2]CSC + C[CH]C(N)=O, 349.6
nitroamino: CSCCC(C)N[N+](=O)[O-], [CH2]CSC + C[CH]N[N+](=O)[O-], 350.7
tert-butyl: CSCCC(C)C(C)(C)C, [CH2]CSC + C[CH]C(C)(C)C, 355.8
methoxy: COC(C)CCSC, C[CH]OC + [CH2]CSC, 355.8
ethyl: CCC(C)CCSC, C[CH]CC + [CH2]CSC, 360.5
aminomethyl: CSCCC(C)CN, [CH2]CSC + C[CH]CN, 364.3
H: CCCCSC, [CH2]C + [CH2]CSC, 366.4
chloro: CSCCC(C)Cl, [CH2]CSC + C[CH]Cl, 366.8
hydroxymethyl: CSCCC(C)CO, [CH2]CSC + C[CH]CO, 369.3
benzyl: CSCCC(C)Cc1ccccc1, [CH2]CSC + C[CH]Cc1ccccc1, 370.1
bromo: CSCCC(C)Br, [CH2]CSC + C[CH]Br, 371.3
trifluoromethyl: CSCCC(C)C(F)(F)F, [CH2]CSC + C[CH]C(F)(F)F, 374.6
fluoro: CSCCC(C)F, [CH2]CSC + C[CH]F, 378.7